Distorted molecules: calculated positions (Å), displacements from the relaxed shape (Å), forces (eV/Å, ±0.009) and work on the way back, half of force times distance (eV); atoms in the order of the SMILES, hydrogens last

CC#C[C@H]1O[C@@H]1[C@@H]1CO1

17
positions, displacements, forces, work
C 0.382 1.845 3.429 0.013 0.000 -0.010 -0.089 0.670 0.827 0.005
C 0.318 1.006 2.274 -0.020 0.031 0.006 0.122 -4.854 -6.059 0.095
C 0.323 0.207 1.259 0.017 -0.042 -0.047 0.082 5.408 6.842 0.274
C 0.302 -0.618 0.142 0.013 -0.005 -0.010 -1.640 -1.112 -1.116 0.002
O -0.604 -1.754 0.200 0.026 -0.036 0.025 -0.385 1.250 -0.924 0.039
C -0.870 -0.640 -0.759 0.002 0.017 -0.012 0.708 -1.105 0.864 0.014
C -0.747 -1.035 -2.192 0.016 -0.008 -0.007 -1.570 0.138 0.523 0.015
C 0.434 -0.856 -2.969 -0.017 -0.041 0.001 2.007 1.524 -0.216 0.048
O -0.636 0.107 -3.076 0.028 0.035 0.015 -0.220 -0.735 0.015 0.016
H -0.486 2.516 3.434 -0.004 -0.007 -0.004 0.331 -0.007 0.101 0.001
H 0.334 1.237 4.346 -0.002 -0.019 -0.007 0.177 0.285 -0.276 0.002
H 1.313 2.439 3.405 0.033 -0.001 -0.044 -0.472 -0.223 0.205 0.012
H 1.215 -0.884 -0.286 -0.042 -0.014 -0.028 1.435 -0.270 -0.541 0.021
H -1.701 0.009 -0.497 0.019 0.040 -0.004 0.008 -0.254 -0.022 0.005
H -1.488 -1.785 -2.498 -0.039 0.021 0.005 0.324 0.286 -0.020 0.003
H 0.629 -1.422 -3.878 -0.004 0.015 -0.042 -0.095 -0.034 0.301 0.006
H 1.318 -0.354 -2.492 -0.004 0.029 0.007 -0.723 -0.968 -0.503 0.014

Sum of the work: 0.572 eV. Energy above the relaxed shape: 0.595 eV

NCc1cc(-c2ccc(C(F)(F)F)cc2)no1

26
positions, displacements, forces, work
N -1.969 -2.503 4.258 0.022 -0.001 0.021 2.055 2.103 2.721 -0.050
C -0.710 -2.685 3.512 0.041 0.019 0.015 -0.149 -2.312 2.415 0.007
C -0.417 -1.708 2.550 -0.013 -0.092 0.013 1.895 5.577 -4.156 0.296
C -0.255 -1.539 1.169 0.046 0.009 -0.019 -1.198 -1.891 1.354 0.049
C 0.002 -0.174 0.908 -0.021 0.009 -0.026 0.473 -0.243 0.145 0.008
C 0.254 0.459 -0.411 -0.006 -0.021 -0.056 -0.481 1.625 2.622 0.089
C 0.564 -0.280 -1.499 0.081 -0.001 0.005 -0.801 0.002 -1.183 0.035
C 0.737 0.351 -2.765 0.020 0.009 -0.043 -0.417 -1.017 1.880 0.049
C 0.706 1.706 -2.806 -0.020 -0.024 -0.010 1.807 0.982 0.411 0.032
C 1.088 2.351 -4.146 0.055 -0.043 -0.041 -5.293 2.245 3.162 0.259
F 0.568 3.651 -4.069 -0.009 0.003 0.084 0.163 -0.471 -0.348 0.016
F 0.466 1.790 -5.143 -0.029 0.058 -0.007 -0.308 -0.960 -1.185 0.019
F 2.290 2.503 -4.394 -0.064 0.053 -0.065 4.535 -0.196 -0.851 0.123
C 0.616 2.488 -1.567 0.113 -0.009 0.090 -1.363 2.337 -4.268 0.280
C 0.193 1.894 -0.449 -0.076 0.020 -0.008 0.756 -0.251 2.977 0.043
N 0.101 0.460 2.085 -0.005 -0.040 0.033 0.371 1.946 -4.010 0.106
O -0.139 -0.382 2.995 0.023 0.021 -0.076 -1.053 -3.617 4.356 0.216
H -2.709 -2.376 3.643 0.056 0.013 0.049 -1.579 0.287 -1.381 0.076
H -1.879 -1.571 4.810 0.057 0.078 0.033 -0.348 -2.161 -1.254 0.115
H -0.854 -3.615 2.917 -0.037 0.022 -0.025 0.658 0.175 0.821 0.021
H 0.133 -2.722 4.315 0.073 0.092 0.099 -1.324 -0.409 -1.587 0.146
H -0.462 -2.356 0.491 -0.013 -0.011 0.008 0.225 0.312 -0.187 0.004
H 0.422 -1.336 -1.377 -0.064 0.022 0.070 0.520 -0.440 -0.397 0.035
H 0.834 -0.278 -3.611 -0.055 -0.030 -0.001 0.177 -0.195 -0.841 0.002
H 0.492 3.619 -1.746 -0.013 0.045 -0.022 0.664 -1.885 0.639 0.054
H 0.046 2.532 0.515 -0.042 0.074 0.066 0.012 -1.543 -1.852 0.118

Sum of the work: 2.146 eV. Energy above the relaxed shape: 2.136 eV

N=C(CBr)c1ccccc1

18
positions, displacements, forces, work
N 1.999 -1.798 0.333 0.021 0.010 -0.027 -1.515 0.587 -0.267 0.009
C 1.275 -0.793 0.778 -0.003 0.016 0.040 0.319 -1.878 -2.204 0.060
C 1.597 -0.239 2.106 -0.025 -0.006 0.028 -0.212 2.481 -0.738 0.015
Br 0.084 -0.355 3.291 -0.026 0.011 -0.007 -0.273 0.055 0.160 -0.003
C 0.160 -0.144 -0.032 -0.024 0.044 0.021 1.896 -0.937 0.637 0.037
C -0.540 -0.962 -0.935 0.038 0.010 -0.012 -1.404 -0.661 -0.589 0.026
C -1.585 -0.351 -1.678 -0.002 0.050 0.015 0.292 -3.136 -0.807 0.085
C -1.883 0.999 -1.584 -0.048 0.035 0.023 -0.492 -2.410 -1.169 0.044
C -1.144 1.722 -0.785 -0.056 -0.029 -0.047 4.330 3.844 4.035 0.272
C -0.015 1.228 0.031 0.077 0.051 -0.011 -4.671 -2.311 -3.670 0.219
H 1.672 -2.187 -0.619 -0.031 -0.085 -0.042 0.510 1.255 1.734 0.098
H 2.376 -0.749 2.580 -0.059 0.049 0.063 1.158 -0.727 0.475 0.037
H 1.860 0.865 1.977 -0.010 0.042 -0.055 -0.356 -1.442 0.478 0.042
H -0.359 -2.124 -0.996 0.044 -0.086 -0.020 -0.389 2.643 0.140 0.124
H -2.158 -1.026 -2.381 0.015 -0.005 -0.030 0.610 0.990 0.896 0.011
H -2.637 1.432 -2.161 -0.020 0.023 0.045 -1.104 0.475 -0.740 0.000
H -1.274 2.818 -0.686 0.010 0.007 -0.024 -0.238 -0.753 -0.248 0.001
H 0.461 1.827 0.685 -0.009 0.026 -0.037 1.537 1.925 1.876 0.017

Sum of the work: 1.092 eV. Energy above the relaxed shape: 1.098 eV

CC#CCC(=O)C[C@H](O)N(C)C

27
positions, displacements, forces, work
C 3.032 2.036 -2.512 -0.025 0.010 0.182 -0.894 4.258 -5.493 0.467
C 1.672 1.537 -2.674 -0.041 0.082 0.046 -1.870 -1.740 0.812 0.014
C 0.571 0.966 -2.665 -0.034 -0.018 0.084 4.986 2.378 -1.030 0.149
C -0.699 0.448 -2.810 0.044 0.027 -0.052 -3.843 -2.465 2.979 0.195
C -1.244 0.198 -1.219 0.097 -0.010 0.155 -9.933 0.940 -8.096 1.114
O -2.591 0.129 -1.202 -0.057 -0.225 0.005 6.193 0.508 0.744 0.232
C -0.409 -0.130 -0.215 0.003 0.088 0.055 3.450 -3.418 1.524 0.103
C -1.277 -0.704 0.868 -0.118 0.023 -0.084 4.556 -4.166 3.628 0.469
O -1.996 0.159 1.482 -0.073 -0.163 -0.055 2.719 2.792 7.688 0.538
N -0.434 -1.314 1.962 -0.165 -0.010 0.045 10.794 9.890 -9.898 1.163
C -0.713 -1.981 2.912 0.293 0.012 -0.056 -14.448 -7.028 8.923 2.409
C 0.631 -0.313 2.589 -0.038 0.041 0.087 1.078 0.943 -3.272 0.143
H 3.737 1.368 -2.073 0.009 -0.035 0.032 0.447 0.157 0.576 -0.008
H 3.402 2.229 -3.868 -0.059 0.128 -0.166 -0.646 -0.908 3.839 0.358
H 2.953 3.235 -2.335 -0.091 0.213 -0.078 0.768 -3.126 0.549 0.389
H -0.754 -0.743 -3.006 -0.026 -0.183 0.235 0.131 2.866 -0.603 0.335
H -1.475 1.155 -3.307 -0.042 0.108 0.014 1.312 -1.770 0.650 0.119
H 0.326 -0.986 -0.640 0.054 -0.006 0.010 -1.245 2.071 1.019 0.035
H 0.130 0.813 -0.079 -0.070 0.163 -0.061 0.480 -0.392 0.988 0.079
H -1.944 -1.511 0.724 -0.106 0.016 0.088 -0.179 -1.604 -2.036 0.093
H -2.572 0.357 0.899 0.000 -0.222 0.026 -7.115 2.971 -5.797 0.405
H -0.325 -2.584 3.719 -0.023 -0.040 0.129 1.583 0.061 -0.703 0.065
H -1.676 -2.612 2.386 0.021 0.092 -0.133 1.925 0.015 1.851 0.102
H -1.636 -1.246 3.584 -0.061 0.060 -0.019 1.789 -1.539 -0.007 0.101
H 1.275 0.150 1.743 -0.025 0.067 0.012 -0.635 -1.190 1.092 0.025
H 1.308 -0.913 3.243 -0.007 -0.021 0.051 -0.798 0.693 -0.415 0.015
H 0.266 0.648 3.015 0.099 0.195 -0.032 -0.605 -1.196 0.490 0.154

Sum of the work: 9.264 eV. Energy above the relaxed shape: 9.650 eV